Calculated isomers (isolated molecules, 298.15 K, ±1.2 kJ/mol)

**C15H16N2S**

| isomer | relative enthalpy (kJ/mol) |
| --- | --- |
| C=C[C@@H](N/C=C\c1ccc(N)cc1)c1cccs1 | 0.0 |
| C=C[C@@H](N/C=C/c1ccc(N)cc1)c1cccs1 | 0.2 |

**C13H11F3O**

| isomer | relative enthalpy (kJ/mol) |
| --- | --- |
| C#CCCO/C=C/c1ccc(C(F)(F)F)cc1 | 0.0 |
| C#CCCO/C=C\c1ccc(C(F)(F)F)cc1 | 1.9 |

**C8H8O3**

| isomer | relative enthalpy (kJ/mol) |
| --- | --- |
| C=C/C=C(\C(=O)O)C(=O)C=C | 0.0 |
| C=C/C=C(/C=O)C(=O)C(C)=O | 43.2 |
| CC#CC(=O)C(=O)CC(C)=O | 94.6 |
| C#CCC(=O)C(=O)CC(C)=O | 101.0 |
| C=C/C=C(/C=O)C(=O)[C@@H]1CO1 | 160.5 |
| C=C/C=C(/C(=O)C=O)[C@@H]1CO1 | 176.4 |